Effects of one substituent (computed, gas phase, 298.15 K, machine-learned potential, ±1.9 kJ/mol)

Bond dissociation enthalpy

substituent,molecule,product,bond dissociation enthalpy (kJ/mol)
isopropyl,CC(C)CSCc1ccc(Cl)cc1,CC(C)[CH]SCc1ccc(Cl)cc1 + [H],394.3
cyclopropyl,Clc1ccc(CSCC2CC2)cc1,Clc1ccc(CS[CH]C2CC2)cc1 + [H],390.2
H,CSCc1ccc(Cl)cc1,[CH2]SCc1ccc(Cl)cc1 + [H],394.7
acetamido,CC(=O)NCSCc1ccc(Cl)cc1,CC(=O)N[CH]SCc1ccc(Cl)cc1 + [H],378.6
phenoxy,Clc1ccc(CSCOc2ccccc2)cc1,Clc1ccc(CS[CH]Oc2ccccc2)cc1 + [H],388.0
dimethylphosphino,CP(C)CSCc1ccc(Cl)cc1,CP(C)[CH]SCc1ccc(Cl)cc1 + [H],382.7

substituent,molecule,product,bond dissociation enthalpy (kJ/mol)
aminomethyl,CC(N)(C#N)CCN,CC([NH])(C#N)CCN + [H],431.7
hydroxymethyl,CC(N)(C#N)CCO,CC([NH])(C#N)CCO + [H],431.9
amino,CC(N)(C#N)CN,CC([NH])(C#N)CN + [H],434.4
vinyl,C=CCC(C)(N)C#N,C=CCC(C)([NH])C#N + [H],435.4
phenoxy,CC(N)(C#N)COc1ccccc1,CC([NH])(C#N)COc1ccccc1 + [H],435.6
H,CC(C)(N)C#N,CC(C)([NH])C#N + [H],432.4
chloro,CC(N)(C#N)CCl,CC([NH])(C#N)CCl + [H],435.6
4-pyridyl,CC(N)(C#N)Cc1ccncc1,CC([NH])(C#N)Cc1ccncc1 + [H],434.5
hydroxy,CC(N)(C#N)CO,CC([NH])(C#N)CO + [H],432.7
isopropyl,CC(C)CC(C)(N)C#N,CC(C)CC(C)([NH])C#N + [H],428.2

Proton affinity

substituent,molecule,product,proton affinity (kJ/mol)
H,CC(=O)CCN,CC(=O)CC[NH3+],941.7
hydroxy,CC(=O)CC(N)O,CC(=O)CC([NH3+])O,921.1
4-pyridyl,CC(=O)CC(N)c1ccncc1,CC(=O)CC([NH3+])c1ccncc1,932.3
fluoromethyl,CC(=O)CC(N)CF,CC(=O)CC([NH3+])CF,936.1
4-methylphenyl,CC(=O)CC(N)c1ccc(C)cc1,CC(=O)CC([NH3+])c1ccc(C)cc1,963.8
carboxymethyl,CC(=O)CC(N)CC(=O)O,CC(=O)CC([NH3+])CC(=O)O,960.2
ethynyl,C#CC(N)CC(C)=O,C#CC([NH3+])CC(C)=O,934.5
tert-butyl,CC(=O)CC(N)C(C)(C)C,CC(=O)CC([NH3+])C(C)(C)C,966.7
hydroxymethyl,CC(=O)CC(N)CO,CC(=O)CC([NH3+])CO,958.3